Conformers of COC(=O)[C@@H]1CN[C@@H]2C[C@H](CN)CN[C@@]21NC1CCCCC1 (computed, gas phase, atoms numbered as in the SMILES, hydrogens last, ±0.4 kJ/mol):

conformer: shape, relative energy (kJ/mol)
- 1: C1-O2-C3-O4 1°; O2-C3-C5-C6 -130°; C9-C10-C11-N12 57°; C10-C11-N12-H36 -175°; N14-C15-N16-C17 -54°; hydrogen bond N14-H···O4 2.14 Å, 0.00
- 2: C1-O2-C3-O4 4°; O2-C3-C5-C6 -167°; C9-C10-C11-N12 57°; C10-C11-N12-H36 55°; N14-C15-N16-C17 -51°, 4.45
- 3: C1-O2-C3-O4 1°; O2-C3-C5-C6 -165°; C9-C10-C11-N12 -57°; C10-C11-N12-H36 -58°; N14-C15-N16-C17 48°; N7 on C8 equatorial; C11 on C10 equatorial; N16 on C15 equatorial; C5 on C15 axial; N16 on C17 equatorial, 14.91
- 4: C1-O2-C3-O4 -1°; O2-C3-C5-C6 20°; C9-C10-C11-N12 63°; C10-C11-N12-H36 170°; N14-C15-N16-C17 -34°, 15.05
- 5: C1-O2-C3-O4 4°; O2-C3-C5-C6 176°; C9-C10-C11-N12 62°; C10-C11-N12-H36 57°; N14-C15-N16-C17 60°, 15.66